Calculated bond dissociation enthalpy by substituent (isolated molecules, 298.15 K, ±2 kJ/mol):

substituent: molecule, product, bond dissociation enthalpy (kJ/mol)
2-furyl: C=CCC(Cl)Cc1ccco1, C=CC[CH]Cl + [CH2]c1ccco1, 307.6
methyl: C=CCC(Cl)CC, C=CC[CH]Cl + [CH2]C, 369.8
trifluoromethoxy: C=CCC(Cl)COC(F)(F)F, C=CC[CH]Cl + [CH2]OC(F)(F)F, 370.7
chloromethyl: C=CCC(Cl)CCCl, C=CC[CH]Cl + [CH2]CCl, 372.1
H: C=CCC(C)Cl, C=CC[CH]Cl + [CH3], 373.2
hydroxymethyl: C=CCC(Cl)CCO, C=CC[CH]Cl + [CH2]CO, 374.6